Geometry of COc1ccnc2c(Cl)cc(OC(F)(F)F)nc12, C10H6ClF3N2O2, calculated (gas phase, Å, at the energy minimum)

Rotational constants (GHz): 0.470, 0.300, 0.189

24
COc1ccnc2c(Cl)cc(OC(F)(F)F)nc12 C10H6ClF3N2O2
C -1.6264 0.1584 3.0577
O -1.1493 0.3273 1.7314
C -0.1954 -0.5145 1.3230
C 0.3518 -1.5338 2.0699
C 1.3530 -2.3387 1.4927
N 1.8240 -2.2015 0.2743
C 1.2898 -1.2000 -0.4657
C 1.7476 -0.9871 -1.8009
Cl 2.9638 -1.9994 -2.4516
C 1.2177 0.0189 -2.5543
C 0.2186 0.8148 -1.9522
O -0.2590 1.8061 -2.7785
C -1.2203 2.6603 -2.3262
F -0.8202 3.3696 -1.2834
F -1.4687 3.4929 -3.3247
F -2.3460 2.0395 -2.0132
N -0.2452 0.6807 -0.7546
C 0.2846 -0.3242 -0.0063
H -0.8208 0.2955 3.7796
H -2.0741 -0.8274 3.1875
H -2.3799 0.9245 3.1981
H 0.0348 -1.7328 3.0811
H 1.7820 -3.1401 2.0819
H 1.5375 0.2111 -3.5659